# Reaction thermochemistry (calculated, isolated molecules, 298.15 K, ±3 kJ/mol)

reaction: type, reaction enthalpy (kJ/mol), Gibbs energy of reaction (kJ/mol)
OC1CN(C2CCC2)C=CN1 = C1=CN(C2CCC2)C=CN1 + water (O): reverse of the addition of water to the C=C bond, 65, 15
BrC1CN(C2CCC2)C=CN1 = C1=CN(C2CCC2)C=CN1 + hydrogen bromide (Br): reverse of the addition of hydrogen bromide to the C=C bond, 77, 31
ClC1CC(N2C=CNC=C2)C1 + hydrogen chloride (Cl) = C1=CN(C2CCC2)C=CN1 + chlorine (ClCl): reverse of the chlorination of a saturated carbon, 131, 129
BrC1CNC=CN1C1CCC1 = C1=CN(C2CCC2)C=CN1 + hydrogen bromide (Br): reverse of the addition of hydrogen bromide to the C=C bond, 88, 41
CCCOP(=O)(OC)OC + methanethiol (CS) = COP(=O)(OC)OCCCS + methane (C): reverse of the exchange of groups with methane, -19, -7
CCOP(=O)(OC)OC + CCS = COP(=O)(OC)OCCCS + methane (C): reverse of the exchange of groups with methane, -16, -2
COP(=O)(OC)OCC(Cl)CS + hydrogen chloride (Cl) = COP(=O)(OC)OCCCS + chlorine (ClCl): reverse of the chlorination of a saturated carbon, 122, 118
COP(=O)(O)OC + OCCCS = COP(=O)(OC)OCCCS + water (O): reverse of the hydrolysis of the phosphate, -18, -8
acetic acid (CC(=O)O) + CC(C)(C)CCCCCN = CC(=O)NCCCCCC(C)(C)C + water (O): reverse of the hydrolysis of the C(=O)-N bond, -29, -20
CC(=O)NCCCCC(Cl)C(C)(C)C + hydrogen chloride (Cl) = CC(=O)NCCCCCC(C)(C)C + chlorine (ClCl): reverse of the chlorination of a saturated carbon, 135, 130
CCCC(C)(C)C + CCCNC(C)=O = CC(=O)NCCCCCC(C)(C)C + methane (C): reverse of the exchange of groups with methane, -14, 2
CC(C)(C)CCCCCNC(=O)CCl + hydrogen chloride (Cl) = CC(=O)NCCCCCC(C)(C)C + chlorine (ClCl): reverse of the chlorination of a saturated carbon, 112, 109
C[Si](C)(C)C(C=O)CO + hydrogen ([H][H]) = C[Si](C)(C)C(CO)CO: reverse of the loss of hydrogen from the alcohol, -53, -16
C[Si](C)(CCl)C(CO)CO + hydrogen chloride (Cl) = C[Si](C)(C)C(CO)CO + chlorine (ClCl): reverse of the chlorination of a saturated carbon, 110, 108
ethanol (CCO) + C[Si](C)(C)CCO = C[Si](C)(C)C(CO)CO + methane (C): reverse of the exchange of groups with methane, -17, -1
C[Si](C)(C)C(Cl)(CO)CO + hydrogen chloride (Cl) = C[Si](C)(C)C(CO)CO + chlorine (ClCl): reverse of the chlorination of a saturated carbon, 135, 133
CS(=O)(=O)CC(=O)OC(Br)CBr = C=COC(=O)CS(C)(=O)=O + bromine (BrBr): reverse of the addition of bromine to the C=C bond, 111, 60
C=COC=O + CCS(C)(=O)=O = C=COC(=O)CS(C)(=O)=O + methane (C): reverse of the exchange of groups with methane, -24, -14
CS(=O)(=O)CC(=O)OCCCl = C=COC(=O)CS(C)(=O)=O + hydrogen chloride (Cl): reverse of the addition of hydrogen chloride to the C=C bond, 61, 15
CS(=O)(=O)CC(=O)OCCBr = C=COC(=O)CS(C)(=O)=O + hydrogen bromide (Br): reverse of the addition of hydrogen bromide to the C=C bond, 71, 24